# Bonds broken and formed (calculated, isolated molecules, 298.15 K, bond dissociation enthalpies in kcal/mol, machine-learned potential, ±0.5 kcal/mol)

N#Cc1cccc(OCN)c1 + water, O -> N#Cc1cccc(OCO)c1 + ammonia, N
Broken: C-N in N#Cc1cccc(OCN)c1 89.9, O-H in water, O 118.6
Formed: C-O in N#Cc1cccc(OCO)c1 98.6, N-H in ammonia, N 107.2
ΔH = 208.5 - 205.8 = 2.7 kcal/mol

N#Cc1cccc(OCO)c1 + hydrogen, [H][H] -> COc1cccc(C#N)c1 + water, O
Broken: C-O in N#Cc1cccc(OCO)c1 98.6, H-H in hydrogen, [H][H] 104.1
Formed: C-H in COc1cccc(C#N)c1 98.3, O-H in water, O 118.6
ΔH = 202.7 - 216.9 = -14.2 kcal/mol

N#Cc1cccc(OCS)c1 + methane, C -> acetonitrile, CC#N + SCOc1ccccc1
Broken: C-C in N#Cc1cccc(OCS)c1 133.5, C-H in methane, C 104.7
Formed: C-C in acetonitrile, CC#N 122.3, C-H in SCOc1ccccc1 112.5
ΔH = 238.2 - 234.8 = 3.4 kcal/mol